**Computed reaction enthalpies from bond strengths (gas phase, 298.15 K, bond dissociation enthalpies in kJ/mol, from a machine-learned potential, ±3 kJ/mol)**

FC(F)(F)OCc1ccccc1 + CCl → C + FC(F)(F)OCc1cccc(Cl)c1: ΔH -20.2 kJ/mol
  broken: H-C in FC(F)(F)OCc1ccccc1 472.8, C-Cl in CCl 349.7
  formed: H-C in C 438.0, C-Cl in FC(F)(F)OCc1cccc(Cl)c1 404.7

CC(C)CC(O)CCc1ccccc1 + BrBr → OC(Br)CCc1ccccc1 + CC(C)CBr: ΔH -41.6 kJ/mol
  broken: C-C in CC(C)CC(O)CCc1ccccc1 359.9, Br-Br in BrBr 192.5
  formed: C-Br in OC(Br)CCc1ccccc1 293.8, C-Br in CC(C)CBr 300.2